Computed reaction enthalpies from bond strengths (isolated molecules, 298.15 K, bond dissociation enthalpies in kJ/mol, ±2 kJ/mol):

CCC(C)Cc1ccccc1 + chloromethane (CCl) -> toluene (Cc1ccccc1) + CCC(C)CCl
Broken: C-C in CCC(C)Cc1ccccc1 431.4, C-Cl in chloromethane (CCl) 349.7
Formed: C-C in toluene (Cc1ccccc1) 431.1, C-Cl in CCC(C)CCl 358.4
ΔH = 781.1 - 789.5 = -8.4 kJ/mol

CC(C)(C)c1cccc(CC=O)c1 + ammonia (N) -> CC(C)(C)c1cccc(CN)c1 + formaldehyde (C=O)
Broken: C-C in CC(C)(C)c1cccc(CC=O)c1 297.5, N-H in ammonia (N) 448.6
Formed: C-N in CC(C)(C)c1cccc(CN)c1 305.4, C-H in formaldehyde (C=O) 368.5
ΔH = 746.1 - 673.9 = 72.2 kJ/mol